Computed electron affinities of radicals (gas phase, 298.15 K, machine-learned potential, ±0.5 kcal/mol):

radical	anion	electron affinity (kcal/mol)
COC(=O)[C](N)C1CC1	COC(=O)[C-](N)C1CC1	21.8
COC(=O)C([NH])C1CC1	COC(=O)C([NH-])C1CC1	29.4